Conformers (computed, isolated molecules, atoms numbered as in the SMILES, hydrogens last, from a machine-learned potential, ±0.004 eV)

CC(C)CNC(=O)OCC(F)(F)F

| conformer | shape | ΔE (eV) |
| --- | --- | --- |
| 1 | C1-C2-C4-N5 176°; C2-C4-N5-C6 100°; C4-N5-C6-O7 7°; N5-C6-O8-C9 176°; C6-O8-C9-C10 -102° | 0.000 |
| 2 | C1-C2-C4-N5 175°; C2-C4-N5-C6 -82°; C4-N5-C6-O7 -6°; N5-C6-O8-C9 -176°; C6-O8-C9-C10 103° | 0.001 |
| 3 | C1-C2-C4-N5 62°; C2-C4-N5-C6 81°; C4-N5-C6-O7 5°; N5-C6-O8-C9 -175°; C6-O8-C9-C10 104° | 0.008 |
| 4 | C1-C2-C4-N5 175°; C2-C4-N5-C6 -81°; C4-N5-C6-O7 -6°; N5-C6-O8-C9 179°; C6-O8-C9-C10 -180° | 0.012 |
| 5 | C1-C2-C4-N5 -64°; C2-C4-N5-C6 99°; C4-N5-C6-O7 2°; N5-C6-O8-C9 180°; C6-O8-C9-C10 -180° | 0.025 |

COCCCP(C)C

| conformer | shape | ΔE (eV) |
| --- | --- | --- |
| 1 | C1-O2-C3-C4 179°; O2-C3-C4-C5 -63°; C3-C4-C5-P6 -177°; C4-C5-P6-C7 -175° | 0.000 |
| 2 | C1-O2-C3-C4 179°; O2-C3-C4-C5 -62°; C3-C4-C5-P6 178°; C4-C5-P6-C7 176° | 0.002 |
| 3 | C1-O2-C3-C4 -177°; O2-C3-C4-C5 62°; C3-C4-C5-P6 69°; C4-C5-P6-C7 180° | 0.008 |
| 4 | C1-O2-C3-C4 180°; O2-C3-C4-C5 -57°; C3-C4-C5-P6 -61°; C4-C5-P6-C7 93° | 0.012 |
| 5 | C1-O2-C3-C4 -180°; O2-C3-C4-C5 -180°; C3-C4-C5-P6 -177°; C4-C5-P6-C7 -175° | 0.016 |

CC(=O)NC[C@@](N)(C#N)Oc1ccccc1

| conformer | shape | ΔE (eV) |
| --- | --- | --- |
| 1 | C1-C2-N4-C5 175°; C2-N4-C5-C6 87°; N4-C5-C6-N7 -75°; C5-C6-N7-H23 147°; C5-C6-O10-C11 166°; hydrogen bond N7-H···O3 2.03 Å | 0.000 |
| 2 | C1-C2-N4-C5 174°; C2-N4-C5-C6 -72°; N4-C5-C6-N7 93°; C5-C6-N7-H23 -49°; C5-C6-O10-C11 -50°; hydrogen bond N7-H···O3 2.03 Å | 0.016 |
| 3 | C1-C2-N4-C5 -174°; C2-N4-C5-C6 115°; N4-C5-C6-N7 180°; C5-C6-N7-H23 55°; C5-C6-O10-C11 173° | 0.072 |
| 4 | C1-C2-N4-C5 179°; C2-N4-C5-C6 -126°; N4-C5-C6-N7 -169°; C5-C6-N7-H23 -178°; C5-C6-O10-C11 -60° | 0.077 |
| 5 | C1-C2-N4-C5 -179°; C2-N4-C5-C6 -97°; N4-C5-C6-N7 58°; C5-C6-N7-H23 54°; C5-C6-O10-C11 -169° | 0.077 |

Cc1c2ncnnc2c(CO)n1C

| conformer | shape | ΔE (eV) |
| --- | --- | --- |
| 1 | C8-C9-C10-O11 113°; C9-C10-O11-H20 -63° | 0.000 |
| 2 | C8-C9-C10-O11 -117°; C9-C10-O11-H20 172° | 0.068 |

C=C(C(=O)OC)N(B(O)OC#N)C(=O)c1cnn[nH]1

| conformer | shape | ΔE (eV) |
| --- | --- | --- |
| 1 | C1-C2-C3-O4 -168°; C2-C3-O5-C6 -179°; C1-C2-N7-B8 75°; C2-N7-B8-O9 173°; N7-B8-O9-H25 -3°; hydrogen bond O9-H···O14 1.81 Å | 0.000 |
| 2 | C1-C2-C3-O4 11°; C2-C3-O5-C6 -180°; C1-C2-N7-B8 83°; C2-N7-B8-O9 176°; N7-B8-O9-H25 -1°; hydrogen bond O9-H···O14 1.81 Å | 0.011 |
| 3 | C1-C2-C3-O4 -13°; C2-C3-O5-C6 -175°; C1-C2-N7-B8 -81°; C2-N7-B8-O9 173°; N7-B8-O9-H25 3°; hydrogen bond O9-H···O14 1.79 Å | 0.089 |
| 4 | C1-C2-C3-O4 172°; C2-C3-O5-C6 180°; C1-C2-N7-B8 -50°; C2-N7-B8-O9 -14°; N7-B8-O9-H25 178° | 0.344 |
| 5 | C1-C2-C3-O4 168°; C2-C3-O5-C6 178°; C1-C2-N7-B8 127°; C2-N7-B8-O9 17°; N7-B8-O9-H25 24°; hydrogen bond O9-H···O4 2.08 Å; hydrogen bond N19-H···O4 2.28 Å | 0.515 |

CO[C@@](O)(CC1CC1)SC

| conformer | shape | ΔE (eV) |
| --- | --- | --- |
| 1 | C1-O2-C3-O4 52°; O2-C3-O4-H14 81°; O2-C3-C5-C6 -65°; C3-C5-C6-C7 -158°; O2-C3-S9-C10 -49° | 0.000 |
| 2 | C1-O2-C3-O4 52°; O2-C3-O4-H14 -82°; O2-C3-C5-C6 179°; C3-C5-C6-C7 -95°; O2-C3-S9-C10 -45° | 0.052 |
| 3 | C1-O2-C3-O4 -63°; O2-C3-O4-H14 -66°; O2-C3-C5-C6 54°; C3-C5-C6-C7 163°; O2-C3-S9-C10 -34° | 0.076 |
| 4 | C1-O2-C3-O4 54°; O2-C3-O4-H14 67°; O2-C3-C5-C6 -70°; C3-C5-C6-C7 150°; O2-C3-S9-C10 -53° | 0.090 |
| 5 | C1-O2-C3-O4 -172°; O2-C3-O4-H14 -55°; O2-C3-C5-C6 -56°; C3-C5-C6-C7 -89°; O2-C3-S9-C10 177° | 0.112 |